# Deprotonation enthalpies of OCCPCCF (computed, gas phase, 298.15 K, ±0.4 kcal/mol)

ion formed: atom | deprotonation enthalpy (kcal/mol)
- [O-]CCPCCF: O | 365.5